Computed positions (Å), a relaxed molecule. Atoms in no particular order

22
C9H12O
H 1.699 -1.333 1.969
C -3.114 2.073 -0.464
H 3.007 -4.430 -0.377
C 0.996 -0.639 0.110
H -3.204 1.467 -1.353
H -0.688 0.937 -1.244
C -2.122 3.194 -0.479
H -1.909 2.032 1.393
C 1.779 -1.397 0.889
O 2.927 -2.415 -1.053
H -0.104 0.353 1.701
H -1.546 3.348 -1.379
C -0.797 1.019 -0.165
H 1.318 -3.710 -0.564
C 2.374 -3.551 -0.385
C 2.776 -2.352 0.363
H -2.361 4.092 0.070
H 1.110 -0.711 -0.966
C -0.003 0.278 0.623
H -4.028 2.206 0.092
H 3.715 -2.405 0.905
C -1.827 1.946 0.318

Bonds of each atom but hydrogen, with their lengths:
C2: H5 1.080, C7 1.497, H20 1.078, C22 1.511
C4: C9 1.340, H18 1.084, C19 1.450
C7: C2 1.497, H12 1.080, H17 1.079, C22 1.510
C9: H1 1.085, C4 1.340, C16 1.477
O10: C15 1.429, C16 1.425
C13: H6 1.088, C19 1.342, C22 1.467
C15: H3 1.083, O10 1.429, H14 1.083, C16 1.469
C16: C9 1.477, O10 1.425, C15 1.469, H21 1.085
C19: C4 1.450, H11 1.085, C13 1.342
C22: C2 1.511, C7 1.510, H8 1.082, C13 1.467

Double bonds: C4=C9, C13=C19

C4=C9 E: C19 and C16 on opposite sides
C19=C13 E: C4 and C22 on opposite sides

SMILES: C(/C=C/[C@H]1CO1)=C\C1CC1

Atoms in the order of the SMILES: C19, C4, C9, C16, C15, O10, C13, C22, C2, C7